**Effects of one substituent (computed, isolated molecules, 298.15 K, machine-learned potential, ±0.5 kcal/mol)**

**Bond dissociation enthalpy**

substituent: molecule; product; bond dissociation enthalpy (kcal/mol)
isopropyl: CC(C)c1cccnc1O; CC(C)c1[c]ccnc1O + [H]; 112.0
2-hydroxyethyl: OCCc1cccnc1O; OCCc1[c]ccnc1O + [H]; 112.7
acetamido: CC(=O)Nc1cccnc1O; CC(=O)Nc1[c]ccnc1O + [H]; 113.7
benzyl: Oc1ncccc1Cc1ccccc1; Oc1ncc[c]c1Cc1ccccc1 + [H]; 112.5
carboxymethyl: O=C(O)Cc1cccnc1O; O=C(O)Cc1[c]ccnc1O + [H]; 112.8
acetoxy: CC(=O)Oc1cccnc1O; CC(=O)Oc1[c]ccnc1O + [H]; 114.7
methylsulfonyl: CS(=O)(=O)c1cccnc1O; CS(=O)(=O)c1[c]ccnc1O + [H]; 113.9
nitro: O=[N+]([O-])c1cccnc1O; O=[N+]([O-])c1[c]ccnc1O + [H]; 115.1
4-methoxyphenyl: COc1ccc(-c2cccnc2O)cc1; COc1ccc(-c2[c]ccnc2O)cc1 + [H]; 112.4
cyclopropyl: Oc1ncccc1C1CC1; Oc1ncc[c]c1C1CC1 + [H]; 112.0
cyano: N#Cc1cccnc1O; N#Cc1[c]ccnc1O + [H]; 114.5
amino: Nc1cccnc1O; Nc1[c]ccnc1O + [H]; 113.3
ethyl: CCc1cccnc1O; CCc1[c]ccnc1O + [H]; 112.4
mercapto: Oc1ncccc1S; Oc1ncc[c]c1S + [H]; 113.2
carbamoyl: NC(=O)c1cccnc1O; NC(=O)c1[c]ccnc1O + [H]; 110.2
H: Oc1ccccn1; Oc1c[c]ccn1 + [H]; 112.5

**Proton affinity**

substituent: molecule; product; proton affinity (kcal/mol)
fluoro: CC(=O)CCC(=O)F; CC(=[OH+])CCC(=O)F; 198.6
carboxy: CC(=O)CCC(=O)C(=O)O; CC(=[OH+])CCC(=O)C(=O)O; 201.6
hydroxymethyl: CC(=O)CCC(=O)CO; CC(=[OH+])CCC(=O)CO; 209.0
hydroxy: CC(=O)CCC(=O)O; CC(=[OH+])CCC(=O)O; 209.1
chloro: CC(=O)CCC(=O)Cl; CC(=[OH+])CCC(=O)Cl; 200.1
H: CC(=O)CCC=O; CC(=[OH+])CCC=O; 206.8
2-hydroxyethyl: CC(=O)CCC(=O)CCO; CC(=[OH+])CCC(=O)CCO; 213.1
formyl: CC(=O)CCC(=O)C=O; CC(=[OH+])CCC(=O)C=O; 203.1

acetoxy: CC(=O)OCNC(=O)NCC1CC1; CC(=O)OCNC(=[OH+])NCC1CC1; 225.6
ethyl: CCCNC(=O)NCC1CC1; CCCNC(=[OH+])NCC1CC1; 223.1
methoxycarbonyl: COC(=O)CNC(=O)NCC1CC1; COC(=O)CNC(=[OH+])NCC1CC1; 225.2
cyano: N#CCNC(=O)NCC1CC1; N#CCNC(=[OH+])NCC1CC1; 214.0
vinyl: C=CCNC(=O)NCC1CC1; C=CCNC(=[OH+])NCC1CC1; 223.1
methyl: CCNC(=O)NCC1CC1; CCNC(=[OH+])NCC1CC1; 221.4
carbamoyl: NC(=O)CNC(=O)NCC1CC1; NC(=O)CNC(=[OH+])NCC1CC1; 228.8
trifluoromethyl: O=C(NCC1CC1)NCC(F)(F)F; [OH+]=C(NCC1CC1)NCC(F)(F)F; 216.4
acetyl: CC(=O)CNC(=O)NCC1CC1; CC(=O)CNC(=[OH+])NCC1CC1; 224.2
acetamido: CC(=O)NCNC(=O)NCC1CC1; CC(=O)NCNC(=[OH+])NCC1CC1; 231.8
methoxy: COCNC(=O)NCC1CC1; COCNC(=[OH+])NCC1CC1; 223.0
tert-butyl: CC(C)(C)CNC(=O)NCC1CC1; CC(C)(C)CNC(=[OH+])NCC1CC1; 225.5
mercapto: O=C(NCS)NCC1CC1; [OH+]=C(NCS)NCC1CC1; 218.4
amino: NCNC(=O)NCC1CC1; NCNC(=[OH+])NCC1CC1; 228.9
benzyl: O=C(NCCc1ccccc1)NCC1CC1; [OH+]=C(NCCc1ccccc1)NCC1CC1; 226.7
isopropyl: CC(C)CNC(=O)NCC1CC1; CC(C)CNC(=[OH+])NCC1CC1; 223.1
cyclopropyl: O=C(NCC1CC1)NCC1CC1; [OH+]=C(NCC1CC1)NCC1CC1; 223.8
fluoro: O=C(NCF)NCC1CC1; [OH+]=C(NCF)NCC1CC1; 217.1
nitro: O=C(NCC1CC1)NC[N+](=O)[O-]; O=[N+]([O-])CNC(=[OH+])NCC1CC1; 211.1
phenyl: O=C(NCc1ccccc1)NCC1CC1; [OH+]=C(NCc1ccccc1)NCC1CC1; 224.1